**Reaction energies, calculated (gas phase, 298.15 K, from a machine-learned potential, ±0.9 kcal/mol)**

reaction	type	reaction enthalpy (kcal/mol)	ΔG (kcal/mol)
CCCCC(Cc1ccc(C#N)cc1)=NC -> CN=C(Cc1ccc(C#N)cc1)C1CCC1 + hydrogen, [H][H]	reverse of the opening of the four-membered ring with hydrogen	34.2	26.8
CN=C(Cc1ccc(C#N)c(Cl)c1)C1CCC1 + hydrogen chloride, Cl -> CN=C(Cc1ccc(C#N)cc1)C1CCC1 + chlorine, ClCl	reverse of the chlorination of the aromatic ring	27.5	26.2
CN=C(Cc1ccc(C#N)cc1Cl)C1CCC1 + hydrogen chloride, Cl -> CN=C(Cc1ccc(C#N)cc1)C1CCC1 + chlorine, ClCl	reverse of the chlorination of the aromatic ring	29.4	28.1
CN=C(Cc1ccc(C#N)cc1)C1CCC1Cl + hydrogen chloride, Cl -> CN=C(Cc1ccc(C#N)cc1)C1CCC1 + chlorine, ClCl	reverse of the chlorination of a saturated carbon	33.2	31.8
CCC(C)C(Cc1ccc(C#N)cc1)=NC -> CN=C(Cc1ccc(C#N)cc1)C1CCC1 + hydrogen, [H][H]	reverse of the opening of the four-membered ring with hydrogen	34.5	26.4
CN=C(Cc1ccc(C(N)=O)cc1)C1CCC1 -> CN=C(Cc1ccc(C#N)cc1)C1CCC1 + water, O	reverse of the addition of water to the C≡N bond	17.2	5.3
CN=C(C1CCC1)C(Cl)c1ccc(C#N)cc1 + hydrogen chloride, Cl -> CN=C(Cc1ccc(C#N)cc1)C1CCC1 + chlorine, ClCl	reverse of the chlorination of a saturated carbon	27.2	25.9
CN=C(Cc1ccc(C#N)cc1[N+](=O)[O-])C1CCC1 + water, O -> CN=C(Cc1ccc(C#N)cc1)C1CCC1 + nitric acid, O[N+](=O)[O-]	reverse of the nitration of the aromatic ring with nitric acid	27.5	25.4
CN=C(Cc1ccc(Cl)cc1)C1(Cl)CCC1 + hydrogen chloride, Cl -> CN=C(Cc1ccc(Cl)cc1)C1CCC1 + chlorine, ClCl	reverse of the chlorination of a saturated carbon	32.1	30.7
CNC(Cc1ccc(Cl)cc1)C1CCC1 -> CN=C(Cc1ccc(Cl)cc1)C1CCC1 + hydrogen, [H][H]	reverse of the hydrogenation of the C=N bond	21.0	11.5
CN=C(Cc1ccc(Cl)c([N+](=O)[O-])c1)C1CCC1 + water, O -> CN=C(Cc1ccc(Cl)cc1)C1CCC1 + nitric acid, O[N+](=O)[O-]	reverse of the nitration of the aromatic ring with nitric acid	23.6	21.5
CCC(C)C(Cc1ccc(Cl)cc1)=NC -> CN=C(Cc1ccc(Cl)cc1)C1CCC1 + hydrogen, [H][H]	reverse of the opening of the four-membered ring with hydrogen	34.6	26.5
CN=C(Cc1ccc(Cl)c(Cl)c1)C1CCC1 + hydrogen chloride, Cl -> CN=C(Cc1ccc(Cl)cc1)C1CCC1 + chlorine, ClCl	reverse of the chlorination of the aromatic ring	27.2	25.8
ClCN=C(Cc1ccc(Cl)cc1)C1CCC1 + hydrogen chloride, Cl -> CN=C(Cc1ccc(Cl)cc1)C1CCC1 + chlorine, ClCl	reverse of the chlorination of a saturated carbon	29.5	28.1
CCc1ccc(Cl)cc1 + CN=CC1CCC1 -> CN=C(Cc1ccc(Cl)cc1)C1CCC1 + methane, C	reverse of the exchange of groups with methane	-4.7	-1.9
CN=C(Cc1ccc(Cl)cc1Cl)C1CCC1 + hydrogen chloride, Cl -> CN=C(Cc1ccc(Cl)cc1)C1CCC1 + chlorine, ClCl	reverse of the chlorination of the aromatic ring	29.9	28.6
CN=C(Cc1ccc(Cl)c([N+](=O)[O-])c1)S(C)=O + water, O -> CN=C(Cc1ccc(Cl)cc1)S(C)=O + nitric acid, O[N+](=O)[O-]	reverse of the nitration of the aromatic ring with nitric acid	23.5	21.7
CS(=O)C(Cc1ccc(Cl)cc1)=NCCl + hydrogen chloride, Cl -> CN=C(Cc1ccc(Cl)cc1)S(C)=O + chlorine, ClCl	reverse of the chlorination of a saturated carbon	27.4	26.6
CNC(Cc1ccc(Cl)cc1)S(C)=O -> CN=C(Cc1ccc(Cl)cc1)S(C)=O + hydrogen, [H][H]	reverse of the hydrogenation of the C=N bond	22.9	13.8
CN=C(Cc1ccc(Cl)c(Cl)c1)S(C)=O + hydrogen chloride, Cl -> CN=C(Cc1ccc(Cl)cc1)S(C)=O + chlorine, ClCl	reverse of the chlorination of the aromatic ring	27.4	26.6
CN=C(Cc1ccc(Cl)cc1[N+](=O)[O-])S(C)=O + water, O -> CN=C(Cc1ccc(Cl)cc1)S(C)=O + nitric acid, O[N+](=O)[O-]	reverse of the nitration of the aromatic ring with nitric acid	26.4	24.5
CN=C(Cc1ccc(Cl)cc1Cl)S(C)=O + hydrogen chloride, Cl -> CN=C(Cc1ccc(Cl)cc1)S(C)=O + chlorine, ClCl	reverse of the chlorination of the aromatic ring	28.3	27.9
CCc1ccc(Cl)cc1 + CN=CS(C)=O -> CN=C(Cc1ccc(Cl)cc1)S(C)=O + methane, C	reverse of the exchange of groups with methane	-8.6	-4.9
CN=C(C)S(C)=O + Cc1ccc(Cl)cc1 -> CN=C(Cc1ccc(Cl)cc1)S(C)=O + methane, C	reverse of the exchange of groups with methane	-3.4	1.2